Bond dissociation enthalpy by substituent (computed, isolated molecules, 298.15 K, from a machine-learned potential, ±2 kJ/mol):

{"substituent": "fluoromethyl", "molecule": "CC(=O)CC(=O)CC(O)CF", "product": "CC(=O)C[C]=O + [CH2]C(O)CF", "bond_dissociation_enthalpy_kj_per_mol": 360}
{"substituent": "trifluoromethyl", "molecule": "CC(=O)CC(=O)CC(O)C(F)(F)F", "product": "CC(=O)C[C]=O + [CH2]C(O)C(F)(F)F", "bond_dissociation_enthalpy_kj_per_mol": 363}
{"substituent": "H", "molecule": "CC(=O)CC(=O)CCO", "product": "CC(=O)C[C]=O + [CH2]CO", "bond_dissociation_enthalpy_kj_per_mol": 364}
{"substituent": "2-thienyl", "molecule": "CC(=O)CC(=O)CC(O)c1cccs1", "product": "CC(=O)C[C]=O + [CH2]C(O)c1cccs1", "bond_dissociation_enthalpy_kj_per_mol": 366}
{"substituent": "4-fluorophenyl", "molecule": "CC(=O)CC(=O)CC(O)c1ccc(F)cc1", "product": "CC(=O)C[C]=O + [CH2]C(O)c1ccc(F)cc1", "bond_dissociation_enthalpy_kj_per_mol": 369}
{"substituent": "phenyl", "molecule": "CC(=O)CC(=O)CC(O)c1ccccc1", "product": "CC(=O)C[C]=O + [CH2]C(O)c1ccccc1", "bond_dissociation_enthalpy_kj_per_mol": 372}

{"substituent": "dimethylamino", "molecule": "COC(=O)c1c[nH]c2cc(N(C)C)ccc12", "product": "COC(=O)C1=C[N]c2cc(N(C)C)ccc21 + [H]", "bond_dissociation_enthalpy_kj_per_mol": 363}
{"substituent": "hydroxy", "molecule": "COC(=O)c1c[nH]c2cc(O)ccc12", "product": "COC(=O)C1=C[N]c2cc(O)ccc21 + [H]", "bond_dissociation_enthalpy_kj_per_mol": 382}
{"substituent": "isopropyl", "molecule": "COC(=O)c1c[nH]c2cc(C(C)C)ccc12", "product": "COC(=O)C1=C[N]c2cc(C(C)C)ccc21 + [H]", "bond_dissociation_enthalpy_kj_per_mol": 389}
{"substituent": "tert-butyl", "molecule": "COC(=O)c1c[nH]c2cc(C(C)(C)C)ccc12", "product": "COC(=O)C1=C[N]c2cc(C(C)(C)C)ccc21 + [H]", "bond_dissociation_enthalpy_kj_per_mol": 391}
{"substituent": "fluoro", "molecule": "COC(=O)c1c[nH]c2cc(F)ccc12", "product": "COC(=O)C1=C[N]c2cc(F)ccc21 + [H]", "bond_dissociation_enthalpy_kj_per_mol": 391}
{"substituent": "aminomethyl", "molecule": "COC(=O)c1c[nH]c2cc(CN)ccc12", "product": "COC(=O)C1=C[N]c2cc(CN)ccc21 + [H]", "bond_dissociation_enthalpy_kj_per_mol": 392}
{"substituent": "bromo", "molecule": "COC(=O)c1c[nH]c2cc(Br)ccc12", "product": "COC(=O)C1=C[N]c2cc(Br)ccc21 + [H]", "bond_dissociation_enthalpy_kj_per_mol": 394}
{"substituent": "formyl", "molecule": "COC(=O)c1c[nH]c2cc(C=O)ccc12", "product": "COC(=O)C1=C[N]c2cc(C=O)ccc21 + [H]", "bond_dissociation_enthalpy_kj_per_mol": 401}
{"substituent": "carbamoyl", "molecule": "COC(=O)c1c[nH]c2cc(C(N)=O)ccc12", "product": "COC(=O)C1=C[N]c2cc(C(N)=O)ccc21 + [H]", "bond_dissociation_enthalpy_kj_per_mol": 401}
{"substituent": "carboxy", "molecule": "COC(=O)c1c[nH]c2cc(C(=O)O)ccc12", "product": "COC(=O)C1=C[N]c2cc(C(=O)O)ccc21 + [H]", "bond_dissociation_enthalpy_kj_per_mol": 401}
{"substituent": "cyano", "molecule": "COC(=O)c1c[nH]c2cc(C#N)ccc12", "product": "COC(=O)C1=C[N]c2cc(C#N)ccc21 + [H]", "bond_dissociation_enthalpy_kj_per_mol": 401}
{"substituent": "nitro", "molecule": "COC(=O)c1c[nH]c2cc([N+](=O)[O-])ccc12", "product": "COC(=O)C1=C[N]c2cc([N+](=O)[O-])ccc21 + [H]", "bond_dissociation_enthalpy_kj_per_mol": 405}

{"substituent": "isopropenyl", "molecule": "C=C(C)CC(Br)c1cccs1", "product": "[CH2]C(=C)C + Br[CH]c1cccs1", "bond_dissociation_enthalpy_kj_per_mol": 263}
{"substituent": "4-(trifluoromethyl)phenyl", "molecule": "FC(F)(F)c1ccc(CC(Br)c2cccs2)cc1", "product": "[CH2]c1ccc(C(F)(F)F)cc1 + Br[CH]c1cccs1", "bond_dissociation_enthalpy_kj_per_mol": 271}
{"substituent": "formyl", "molecule": "O=CCC(Br)c1cccs1", "product": "[CH2]C=O + Br[CH]c1cccs1", "bond_dissociation_enthalpy_kj_per_mol": 283}
{"substituent": "phenoxy", "molecule": "BrC(COc1ccccc1)c1cccs1", "product": "Br[CH]c1cccs1 + [CH2]Oc1ccccc1", "bond_dissociation_enthalpy_kj_per_mol": 307}
{"substituent": "nitro", "molecule": "O=[N+]([O-])CC(Br)c1cccs1", "product": "[CH2][N+](=O)[O-] + Br[CH]c1cccs1", "bond_dissociation_enthalpy_kj_per_mol": 311}
{"substituent": "tert-butyl", "molecule": "CC(C)(C)CC(Br)c1cccs1", "product": "[CH2]C(C)(C)C + Br[CH]c1cccs1", "bond_dissociation_enthalpy_kj_per_mol": 315}
{"substituent": "bromo", "molecule": "BrCC(Br)c1cccs1", "product": "[CH2]Br + Br[CH]c1cccs1", "bond_dissociation_enthalpy_kj_per_mol": 315}
{"substituent": "H", "molecule": "CC(Br)c1cccs1", "product": "[CH3] + Br[CH]c1cccs1", "bond_dissociation_enthalpy_kj_per_mol": 319}
{"substituent": "allyl", "molecule": "C=CCCC(Br)c1cccs1", "product": "[CH2]CC=C + Br[CH]c1cccs1", "bond_dissociation_enthalpy_kj_per_mol": 323}